One bond to hydrogen stretched or pressed, calculated positions (bohr) and forces (hartree/bohr, ±0.00018). Atoms in the order of the SMILES, hydrogens last

| molecule | bond | relaxed length (bohr) | length (bohr) | force on H, away from its neighbour (hartree/bohr) | energy above the relaxed shape (hartree) |
| --- | --- | --- | --- | --- | --- |
| COC(=S)C[C@@H]1CO1 | C6–H14 | 2.048 | 2.252 | -0.0524 | 0.0059 |
| C=CC[C@@H](C#CC)c1ccccc1 | C1–H14 | 2.046 | 2.660 | -0.0916 | 0.0380 |
| C[C@@H]1CC[C@H](C(N)=O)C1 | N7–H19 | 1.891 | 2.457 | -0.1147 | 0.0441 |
| CC[C@@H]1O[C@H]1C(F)(F)F | C5–H16 | 2.048 | 1.803 | 0.1278 | 0.0138 |
| O=C(CCc1ccccc1)C[C@@H](O)Br | C8–H21 | 2.042 | 2.654 | -0.0927 | 0.0382 |
| C#C[C@@H]1N[C@H]1C | C3–H8 | 2.042 | 2.655 | -0.0894 | 0.0372 |

COC(=S)C[C@@H]1CO1

{"atoms": ["C", "O", "C", "S", "C", "C", "C", "O", "H", "H", "H", "H", "H", "H", "H", "H"],
 "positions": [[-4.228, -0.69, 3.103], [-1.811, -1.282, 2.05], [-1.504, -0.984, -0.431], [-3.657, 0.01, -2.394], [1.171, -1.609, -1.149], [2.915, 0.509, -0.372], [3.496, 2.551, -2.133], [5.286, 0.578, -1.637], [-4.044, -1.063, 5.108], [-4.687, 1.283, 2.754], [-5.675, -1.876, 2.256], [1.293, -1.869, -3.181], [1.736, -3.348, -0.196], [3.03, 0.929, 1.838], [4.027, 4.391, -1.419], [2.659, 2.507, -4.0]],
 "forces": [[-0.0001, 0.0007, -0.0002], [0.0002, -0.0003, -0.0004], [0.0001, 0.0, 0.0007], [-0.0002, 0.0001, -0.0003], [0.0002, 0.0, 0.0023], [0.005, 0.0096, 0.0465], [-0.0003, 0.0011, 0.001], [-0.0017, -0.0008, 0.0015], [0.0, -0.0001, 0.0001], [0.0001, -0.0004, 0.0], [-0.0001, -0.0001, 0.0], [0.0002, 0.0003, 0.0], [0.0, 0.0001, -0.0001], [-0.0033, -0.01, -0.0513], [0.0, -0.0003, 0.0], [-0.0001, -0.0001, 0.0001]]}

C=CC[C@@H](C#CC)c1ccccc1

{"atoms": ["C", "C", "C", "C", "C", "C", "C", "C", "C", "C", "C", "C", "C", "H", "H", "H", "H", "H", "H", "H", "H", "H", "H", "H", "H", "H", "H"],
 "positions": [[0.881, 3.302, -6.712], [-0.302, 3.006, -4.51], [-0.419, 0.563, -3.1], [0.857, 0.707, -0.474], [-0.366, 2.616, 1.115], [-1.407, 4.189, 2.395], [-2.627, 6.094, 3.976], [0.875, -1.887, 0.735], [2.854, -3.542, 0.207], [2.867, -5.978, 1.193], [0.886, -6.789, 2.718], [-1.094, -5.148, 3.254], [-1.097, -2.71, 2.271], [2.109, 1.265, -7.903], [0.93, 5.109, -7.663], [-1.225, 4.612, -3.633], [0.51, -0.924, -4.186], [-2.383, -0.008, -2.811], [2.817, 1.286, -0.774], [-3.834, 7.319, 2.847], [-1.223, 7.265, 4.916], [-3.791, 5.205, 5.42], [4.402, -2.916, -0.978], [4.421, -7.236, 0.773], [0.894, -8.68, 3.49], [-2.633, -5.76, 4.448], [-2.624, -1.426, 2.715]],
 "forces": [[0.0351, -0.0601, -0.0332], [0.0044, -0.0082, -0.0039], [-0.0006, -0.0008, 0.0015], [-0.0002, 0.0001, -0.0003], [0.0002, -0.0001, -0.0001], [-0.0002, 0.0003, 0.0002], [-0.0002, -0.0001, -0.0002], [0.0002, -0.0001, 0.0002], [0.0004, -0.0004, -0.0002], [-0.0003, 0.0004, -0.0004], [0.0002, 0.0001, 0.0], [0.0004, 0.0002, -0.0002], [-0.0002, -0.0002, 0.0001], [-0.0424, 0.07, 0.0412], [0.0031, -0.0033, -0.0038], [0.0004, 0.0012, -0.0012], [-0.0002, 0.0009, -0.0003], [0.0001, 0.0002, 0.0001], [0.0002, 0.0, 0.0], [0.0001, 0.0, 0.0], [0.0, 0.0001, 0.0], [0.0, 0.0, 0.0001], [-0.0002, 0.0, 0.0002], [0.0001, 0.0, 0.0001], [-0.0001, -0.0001, 0.0], [-0.0003, -0.0001, 0.0002], [-0.0001, 0.0001, 0.0]]}

C[C@@H]1CC[C@H](C(N)=O)C1

{"atoms": ["C", "C", "C", "C", "C", "C", "N", "O", "C", "H", "H", "H", "H", "H", "H", "H", "H", "H", "H", "H", "H", "H"],
 "positions": [[-1.669, 1.711, 4.755], [0.029, 1.449, 2.46], [-0.903, 2.841, 0.113], [0.738, 1.771, -2.011], [1.264, -1.021, -1.238], [-0.086, -2.799, -3.026], [1.415, -4.039, -4.703], [-2.374, -3.044, -3.031], [0.263, -1.259, 1.482], [-0.952, 0.615, 6.345], [-1.816, 3.676, 5.355], [-3.566, 1.033, 4.319], [1.92, 2.157, 2.925], [-2.881, 2.347, -0.211], [-0.769, 4.889, 0.272], [-0.166, 1.902, -3.856], [2.52, 2.8, -2.112], [3.292, -1.391, -1.302], [3.863, -3.844, -4.638], [0.6, -5.202, -5.958], [-1.619, -2.102, 1.413], [1.462, -2.448, 2.662]],
 "forces": [[0.0001, 0.0001, -0.0001], [0.0002, 0.0002, 0.0001], [0.0004, -0.0002, 0.0001], [-0.0006, 0.0, -0.0003], [0.0006, 0.0003, 0.0004], [0.0075, 0.0034, 0.0037], [0.1044, 0.0104, 0.0045], [-0.0002, -0.0019, -0.0023], [0.0, 0.0, 0.0001], [0.0, 0.0, 0.0001], [0.0, 0.0, 0.0001], [-0.0001, -0.0001, 0.0], [-0.0002, 0.0, 0.0], [-0.0003, -0.0001, -0.0001], [0.0, 0.0003, 0.0], [0.0002, 0.0, 0.0002], [0.0, -0.0001, 0.0], [-0.0009, 0.0001, 0.0002], [-0.1142, -0.0097, -0.0035], [0.0032, -0.0027, -0.0031], [-0.0001, -0.0001, 0.0], [-0.0001, 0.0001, -0.0001]]}

CC[C@@H]1O[C@H]1C(F)(F)F

{"atoms": ["C", "C", "C", "O", "C", "C", "F", "F", "F", "H", "H", "H", "H", "H", "H", "H"],
 "positions": [[-0.284, 4.072, 2.386], [-1.156, 1.358, 1.98], [0.501, 0.01, 0.123], [0.123, 0.64, -2.494], [-0.527, -1.817, -1.667], [1.08, -3.914, -2.703], [3.536, -3.384, -2.614], [0.488, -4.414, -5.104], [0.69, -6.031, -1.371], [-0.3, 5.104, 0.608], [1.631, 4.127, 3.142], [-1.518, 5.048, 3.709], [-3.092, 1.329, 1.277], [-1.126, 0.317, 3.76], [2.483, -0.171, 0.617], [-2.285, -2.217, -1.649]],
 "forces": [[-0.0003, -0.0005, 0.0005], [0.0002, 0.0002, -0.0004], [0.0017, 0.0006, -0.0003], [0.0007, 0.0022, 0.0003], [0.1213, 0.0234, -0.001], [0.0021, 0.0012, 0.0007], [0.0, -0.0004, -0.0002], [-0.0001, 0.0, 0.0], [-0.0001, 0.0001, -0.0001], [0.0001, 0.0003, -0.0004], [0.0, -0.0001, -0.0001], [0.0002, 0.0, 0.0], [-0.0004, 0.0, 0.0001], [0.0, -0.0001, 0.0002], [-0.0003, 0.0001, -0.0002], [-0.1249, -0.027, 0.0012]]}

O=C(CCc1ccccc1)C[C@@H](O)Br

{"atoms": ["O", "C", "C", "C", "C", "C", "C", "C", "C", "C", "C", "C", "O", "Br", "H", "H", "H", "H", "H", "H", "H", "H", "H", "H", "H", "H", "H"],
 "positions": [[1.1, 4.471, 2.694], [1.04, 3.797, 0.496], [0.09, 1.244, -0.289], [-0.874, -0.361, 1.894], [-1.733, -2.914, 0.988], [-0.006, -4.888, 0.714], [-0.772, -7.226, -0.208], [-3.283, -7.623, -0.871], [-5.02, -5.67, -0.605], [-4.246, -3.334, 0.319], [1.956, 5.556, -1.575], [4.468, 6.766, -0.892], [4.425, 8.138, 1.283], [7.015, 3.944, -0.715], [1.653, 0.304, -1.27], [-1.373, 1.518, -1.728], [0.629, -0.564, 3.287], [-2.422, 0.622, 2.832], [1.95, -4.591, 1.239], [0.588, -8.738, -0.397], [-4.062, -9.987, -1.791], [-6.979, -5.968, -1.104], [-5.608, -1.823, 0.536], [2.113, 4.566, -3.368], [0.562, 7.072, -1.772], [5.212, 7.926, -2.404], [3.4, 7.211, 2.49]],
 "forces": [[-0.0002, -0.0002, 0.0], [0.0005, 0.0002, 0.0001], [0.0002, 0.0002, -0.0008], [0.0001, -0.0002, 0.0005], [0.0002, -0.0002, -0.0002], [-0.0021, 0.0014, -0.0001], [0.0003, -0.0071, -0.002], [-0.0235, -0.0705, -0.0276], [-0.0045, -0.006, -0.0027], [0.0025, -0.0005, 0.0003], [-0.0001, 0.0004, 0.0], [-0.0005, -0.0004, 0.0], [0.0003, 0.0003, 0.0002], [0.0, 0.0, 0.0001], [-0.0002, 0.0002, 0.0002], [0.0001, -0.0001, 0.0003], [-0.0001, 0.0001, 0.0], [0.0, 0.0001, 0.0], [-0.0001, -0.0005, -0.0002], [0.0, 0.0003, 0.0001], [0.0272, 0.0826, 0.0321], [0.0003, 0.0004, 0.0001], [-0.0005, -0.0002, -0.0002], [0.0, 0.0, -0.0002], [0.0001, -0.0002, 0.0], [0.0001, 0.0, -0.0002], [-0.0001, -0.0001, -0.0001]]}

C#C[C@@H]1N[C@H]1C

{"atoms": ["C", "C", "C", "N", "C", "C", "H", "H", "H", "H", "H", "H", "H"],
 "positions": [[1.805, 1.591, -5.151], [1.63, 1.052, -2.942], [1.424, 0.352, -0.321], [1.022, -2.34, 0.328], [-1.044, -0.528, 0.686], [-1.785, 0.002, 3.367], [1.959, 2.079, -7.09], [3.073, 1.61, 1.337], [0.758, -3.315, -1.3], [-2.562, -0.59, -0.684], [-0.115, -0.008, 4.569], [-2.71, 1.832, 3.525], [-3.076, -1.444, 4.058]],
 "forces": [[-0.0001, -0.0001, 0.0007], [0.0037, 0.0013, 0.0053], [0.0462, 0.0319, 0.0485], [0.0023, 0.0049, -0.0005], [0.0031, 0.0038, 0.0039], [0.0, -0.001, 0.0006], [-0.0001, -0.0001, 0.0], [-0.0553, -0.0416, -0.0566], [0.0013, -0.0002, -0.0003], [-0.0006, 0.0007, -0.0007], [0.0, 0.0001, -0.0006], [-0.0002, 0.0003, -0.0003], [-0.0003, -0.0001, 0.0]]}